Interaction energies, computed (isolated molecules, molecules kept rigid in the shapes that they have in contact, zero with the same shapes far apart, machine-learned potential, ±0.4 kJ/mol)

methanethiol (CS) and sulfur dioxide (O=S=O), S···S:

{"distance_angstrom": 2.77, "interaction_energy_kj_per_mol": -11.9}
{"distance_angstrom": 2.97, "interaction_energy_kj_per_mol": -19.3}
{"distance_angstrom": 3.17, "interaction_energy_kj_per_mol": -21.0}
{"distance_angstrom": 3.37, "interaction_energy_kj_per_mol": -19.9}
{"distance_angstrom": 3.57, "interaction_energy_kj_per_mol": -17.5}
{"distance_angstrom": 3.87, "interaction_energy_kj_per_mol": -13.5}
{"distance_angstrom": 4.17, "interaction_energy_kj_per_mol": -10.1}
{"distance_angstrom": 4.67, "interaction_energy_kj_per_mol": -6.1}
{"distance_angstrom": 5.17, "interaction_energy_kj_per_mol": -3.7}
{"distance_angstrom": 6.17, "interaction_energy_kj_per_mol": -1.5}
{"distance_angstrom": 7.17, "interaction_energy_kj_per_mol": -0.8}
{"distance_angstrom": 9.17, "interaction_energy_kj_per_mol": -0.3}

C=CN(C)CC and chloromethane (CCl), C···Cl:

{"distance_angstrom": 3.24, "interaction_energy_kj_per_mol": -8.9}
{"distance_angstrom": 3.44, "interaction_energy_kj_per_mol": -14.4}
{"distance_angstrom": 3.64, "interaction_energy_kj_per_mol": -15.7}
{"distance_angstrom": 3.84, "interaction_energy_kj_per_mol": -14.9}
{"distance_angstrom": 4.04, "interaction_energy_kj_per_mol": -13.3}
{"distance_angstrom": 4.34, "interaction_energy_kj_per_mol": -10.6}
{"distance_angstrom": 4.64, "interaction_energy_kj_per_mol": -8.2}
{"distance_angstrom": 5.14, "interaction_energy_kj_per_mol": -5.2}
{"distance_angstrom": 5.64, "interaction_energy_kj_per_mol": -3.4}
{"distance_angstrom": 6.64, "interaction_energy_kj_per_mol": -1.5}
{"distance_angstrom": 7.64, "interaction_energy_kj_per_mol": -0.8}
{"distance_angstrom": 9.64, "interaction_energy_kj_per_mol": -0.3}

pyrrole (c1cc[nH]c1) and pyrrole (c1cc[nH]c1), N···C:

{"distance_angstrom": 2.90, "interaction_energy_kj_per_mol": -14.9}
{"distance_angstrom": 3.10, "interaction_energy_kj_per_mol": -24.7}
{"distance_angstrom": 3.30, "interaction_energy_kj_per_mol": -27.0}
{"distance_angstrom": 3.50, "interaction_energy_kj_per_mol": -25.7}
{"distance_angstrom": 3.70, "interaction_energy_kj_per_mol": -22.9}
{"distance_angstrom": 4.00, "interaction_energy_kj_per_mol": -18.3}
{"distance_angstrom": 4.30, "interaction_energy_kj_per_mol": -14.2}
{"distance_angstrom": 4.80, "interaction_energy_kj_per_mol": -9.2}
{"distance_angstrom": 5.30, "interaction_energy_kj_per_mol": -6.0}
{"distance_angstrom": 6.30, "interaction_energy_kj_per_mol": -2.8}
{"distance_angstrom": 7.30, "interaction_energy_kj_per_mol": -1.5}
{"distance_angstrom": 9.30, "interaction_energy_kj_per_mol": -0.6}

ammonia (N) and hydrogen bromide (Br), N···Br:

{"distance_angstrom": 2.83, "interaction_energy_kj_per_mol": -15.0}
{"distance_angstrom": 3.03, "interaction_energy_kj_per_mol": -31.3}
{"distance_angstrom": 3.23, "interaction_energy_kj_per_mol": -34.9}
{"distance_angstrom": 3.43, "interaction_energy_kj_per_mol": -33.0}
{"distance_angstrom": 3.63, "interaction_energy_kj_per_mol": -28.9}
{"distance_angstrom": 3.93, "interaction_energy_kj_per_mol": -22.2}
{"distance_angstrom": 4.23, "interaction_energy_kj_per_mol": -16.5}
{"distance_angstrom": 4.73, "interaction_energy_kj_per_mol": -9.9}
{"distance_angstrom": 5.23, "interaction_energy_kj_per_mol": -6.1}
{"distance_angstrom": 6.23, "interaction_energy_kj_per_mol": -2.6}
{"distance_angstrom": 7.23, "interaction_energy_kj_per_mol": -1.3}
{"distance_angstrom": 9.23, "interaction_energy_kj_per_mol": -0.5}

O=C=NCO and dimethylamine (CNC), H···N:

{"distance_angstrom": 1.42, "interaction_energy_kj_per_mol": -18.8}
{"distance_angstrom": 1.62, "interaction_energy_kj_per_mol": -45.8}
{"distance_angstrom": 1.82, "interaction_energy_kj_per_mol": -51.6}
{"distance_angstrom": 2.02, "interaction_energy_kj_per_mol": -48.5}
{"distance_angstrom": 2.22, "interaction_energy_kj_per_mol": -42.1}
{"distance_angstrom": 2.52, "interaction_energy_kj_per_mol": -32.0}
{"distance_angstrom": 2.82, "interaction_energy_kj_per_mol": -23.7}
{"distance_angstrom": 3.32, "interaction_energy_kj_per_mol": -14.2}
{"distance_angstrom": 3.82, "interaction_energy_kj_per_mol": -8.8}
{"distance_angstrom": 4.82, "interaction_energy_kj_per_mol": -3.8}
{"distance_angstrom": 5.82, "interaction_energy_kj_per_mol": -1.8}
{"distance_angstrom": 7.82, "interaction_energy_kj_per_mol": -0.6}

thiophene (c1ccsc1) and acetaldehyde (CC=O), S···C:

{"distance_angstrom": 3.22, "interaction_energy_kj_per_mol": -8.4}
{"distance_angstrom": 3.42, "interaction_energy_kj_per_mol": -14.4}
{"distance_angstrom": 3.62, "interaction_energy_kj_per_mol": -15.8}
{"distance_angstrom": 3.82, "interaction_energy_kj_per_mol": -14.9}
{"distance_angstrom": 4.02, "interaction_energy_kj_per_mol": -13.2}
{"distance_angstrom": 4.32, "interaction_energy_kj_per_mol": -10.5}
{"distance_angstrom": 4.62, "interaction_energy_kj_per_mol": -8.0}
{"distance_angstrom": 5.12, "interaction_energy_kj_per_mol": -5.1}
{"distance_angstrom": 5.62, "interaction_energy_kj_per_mol": -3.3}
{"distance_angstrom": 6.62, "interaction_energy_kj_per_mol": -1.5}
{"distance_angstrom": 7.62, "interaction_energy_kj_per_mol": -0.8}
{"distance_angstrom": 9.62, "interaction_energy_kj_per_mol": -0.3}